Conformers (calculated, gas phase, atoms numbered as in the SMILES, hydrogens last, from a machine-learned potential, ±0.4 kJ/mol)

C=CC/C=C\C(=O)OC[N+](=O)[O-]:

{"conformer": "1", "shape": "C1-C2-C3-C4 112°; C2-C3-C4-C5 92°; C4-C5-C6-O7 -9°; C5-C6-O8-C9 176°; C6-O8-C9-N10 -79°", "delta_e_kj_per_mol": 0.00}
{"conformer": "2", "shape": "C1-C2-C3-C4 -114°; C2-C3-C4-C5 -94°; C4-C5-C6-O7 13°; C5-C6-O8-C9 177°; C6-O8-C9-N10 -79°", "delta_e_kj_per_mol": 0.00}
{"conformer": "3", "shape": "C1-C2-C3-C4 -13°; C2-C3-C4-C5 113°; C4-C5-C6-O7 2°; C5-C6-O8-C9 -177°; C6-O8-C9-N10 80°", "delta_e_kj_per_mol": 1.55}
{"conformer": "4", "shape": "C1-C2-C3-C4 -115°; C2-C3-C4-C5 99°; C4-C5-C6-O7 -5°; C5-C6-O8-C9 -178°; C6-O8-C9-N10 80°", "delta_e_kj_per_mol": 1.76}

NC[C@@H](C=O)/C=C\c1ccc(N)cc1:

{"conformer": "1", "shape": "H15-N1-C2-C3 -73°; N1-C2-C3-C4 66°; C2-C3-C4-O5 4°; C2-C3-C6-C7 110°; C6-C7-C8-C9 143°", "delta_e_kj_per_mol": 0.00}
{"conformer": "2", "shape": "H15-N1-C2-C3 169°; N1-C2-C3-C4 65°; C2-C3-C4-O5 7°; C2-C3-C6-C7 111°; C6-C7-C8-C9 -38°", "delta_e_kj_per_mol": 0.10}
{"conformer": "3", "shape": "H15-N1-C2-C3 77°; N1-C2-C3-C4 -64°; C2-C3-C4-O5 -5°; C2-C3-C6-C7 132°; C6-C7-C8-C9 41°", "delta_e_kj_per_mol": 0.63}
{"conformer": "4", "shape": "H15-N1-C2-C3 -62°; N1-C2-C3-C4 177°; C2-C3-C4-O5 -118°; C2-C3-C6-C7 137°; C6-C7-C8-C9 35°", "delta_e_kj_per_mol": 3.15}
{"conformer": "5", "shape": "H15-N1-C2-C3 -167°; N1-C2-C3-C4 -64°; C2-C3-C4-O5 -2°; C2-C3-C6-C7 151°; C6-C7-C8-C9 125°", "delta_e_kj_per_mol": 4.13}